Tautomers (calculated, isolated molecules, 298.15 K, ±0.3 kcal/mol)

| tautomer A | tautomer B | ΔH (A to B) (kcal/mol) | ΔG (A to B) (kcal/mol) |
| --- | --- | --- | --- |
| O=COC=CO | O=CCOC=O | -6.4 | -6.2 |